**Calculated proton affinities (isolated molecules, 298.15 K, ±0.5 kcal/mol)**

**Cc1nc2ccc(O)cc2[nH]1**

ion formed: atom, proton affinity (kcal/mol)
Cc1[nH]c2cc(O)ccc2[nH+]1: N, 232.7
Cc1nc2ccc([OH2+])cc2[nH]1: O, 183.3

**Cc1nc2ccc(S(C)(=O)=O)cc2[nH]1**

Cc1[nH]c2cc(S(C)(=O)=O)ccc2[nH+]1: N, 224.1
Cc1nc2ccc(S(C)(=O)=[OH+])cc2[nH]1: O, 203.2

**Cc1nc2ccc(S)cc2[nH]1**

Cc1[nH]c2cc(S)ccc2[nH+]1: N, 230.9
Cc1nc2ccc([SH2+])cc2[nH]1: S, 195.2